## Computed geometry (gas phase, Å, at the energy minimum)

### CCOCc1c([C@H](CC#N)c2ccncc2)nnnc1N(C)C, C16H20N6O

43
C16H20N6O
C 2.26 -2.03 2.59
C 0.93 -2.21 1.88
O 0.92 -1.63 0.58
C 0.82 -0.22 0.61
C 0.62 0.30 -0.79
C -0.62 0.28 -1.38
C -1.79 -0.43 -0.74
C -2.81 -0.86 -1.81
C -3.83 -1.74 -1.22
N -4.60 -2.43 -0.73
C -2.46 0.43 0.31
C -2.90 -0.13 1.50
C -3.54 0.69 2.44
N -3.74 1.99 2.26
C -3.32 2.52 1.11
C -2.68 1.79 0.11
N -0.89 0.92 -2.54
N 0.06 1.65 -3.10
N 1.29 1.64 -2.65
C 1.62 0.93 -1.55
N 2.94 0.95 -1.22
C 3.58 -0.22 -0.64
C 3.85 1.80 -1.97
H 2.48 -0.98 2.78
H 3.07 -2.45 2.00
H 2.24 -2.54 3.55
H 0.12 -1.78 2.47
H 0.72 -3.26 1.73
H -0.04 0.07 1.22
H 1.71 0.24 1.05
H -1.41 -1.32 -0.25
H -3.29 0.01 -2.26
H -2.31 -1.40 -2.61
H -2.77 -1.18 1.70
H -3.89 0.27 3.37
H -3.50 3.58 0.98
H -2.37 2.28 -0.80
H 4.31 -0.62 -1.35
H 2.86 -1.00 -0.43
H 4.11 0.03 0.28
H 4.09 1.37 -2.95
H 3.40 2.78 -2.13
H 4.76 1.91 -1.39

Rotational constants (GHz): 0.340, 0.188, 0.163

### CCOCc1cc(C(=O)OC2CCCC2)c(Br)c2[nH]nc(F)c12, C16H18BrFN2O3

41
C16H18BrFN2O3
C -3.56 -2.97 -0.22
C -3.86 -1.56 -0.68
O -2.65 -0.84 -0.72
C -2.84 0.48 -1.14
C -1.53 1.20 -1.19
C -0.34 0.60 -0.85
C 0.91 1.28 -0.91
C 2.15 0.52 -0.56
O 3.24 0.75 -1.00
O 1.87 -0.48 0.29
C 3.00 -1.30 0.69
C 3.76 -0.61 1.81
C 2.84 -0.77 3.03
C 1.97 -2.02 2.75
C 2.40 -2.52 1.36
C 0.96 2.61 -1.30
Br 2.51 3.67 -1.38
C -0.24 3.23 -1.63
N -0.51 4.50 -2.03
N -1.83 4.70 -2.26
C -2.39 3.55 -1.99
F -3.70 3.40 -2.12
C -1.47 2.55 -1.59
H -3.12 -2.95 0.78
H -4.48 -3.56 -0.18
H -2.86 -3.45 -0.90
H -4.32 -1.57 -1.68
H -4.56 -1.07 0.00
H -3.31 0.50 -2.14
H -3.52 1.01 -0.46
H -0.34 -0.43 -0.54
H 3.60 -1.50 -0.19
H 4.00 0.42 1.57
H 4.69 -1.15 1.96
H 3.41 -0.86 3.95
H 2.20 0.11 3.14
H 2.10 -2.79 3.51
H 0.92 -1.75 2.74
H 1.59 -2.95 0.78
H 3.19 -3.27 1.45
H 0.14 5.25 -2.17

Rotational constants (GHz): 0.204, 0.173, 0.099

### CCOCc1cc(OC(F)(F)F)nc(S(C)(=O)=O)n1, C9H11F3N2O4S

30
C9H11F3N2O4S
C -2.70 -0.28 -4.43
C -1.71 0.69 -3.83
O -1.32 0.20 -2.56
C -0.39 1.04 -1.94
C -0.01 0.48 -0.60
C -0.54 -0.70 -0.12
C -0.10 -1.09 1.14
O -0.61 -2.26 1.63
C -0.20 -2.72 2.85
F -0.85 -3.86 3.04
F 1.10 -2.97 2.88
F -0.51 -1.89 3.83
N 0.77 -0.41 1.86
C 1.20 0.71 1.28
S 2.38 1.71 2.20
C 2.60 0.79 3.69
O 3.61 1.69 1.47
O 1.74 2.94 2.51
N 0.87 1.21 0.10
H -2.25 -1.26 -4.53
H -3.01 0.07 -5.41
H -3.58 -0.36 -3.80
H -2.15 1.68 -3.71
H -0.82 0.79 -4.47
H -0.79 2.05 -1.79
H 0.52 1.14 -2.54
H -1.25 -1.29 -0.68
H 3.00 -0.19 3.46
H 3.32 1.38 4.26
H 1.65 0.72 4.21

Rotational constants (GHz): 0.350, 0.230, 0.147